Vibrations (computed, isolated molecules, harmonic)

CN(CO)[C@H]1C[C@@H](NN)CC[C@H]2SCC[C@H]21, C11H23N3OS

Vibrational wavenumbers, cm⁻¹: 50, 64, 65, 77, 118, 122, 174, 186, 217, 232, 242, 246, 280, 284, 299, 313, 323, 336, 362, 387, 421, 459, 494, 518, 575, 584, 625, 693, 718, 761, 788, 810, 839, 862, 879, 918, 937, 945, 966, 994, 1004, 1014, 1033, 1055, 1060, 1072, 1087, 1092, 1122, 1131, 1146, 1157, 1168, 1182, 1190, 1203, 1216, 1237, 1245, 1247, 1272, 1295, 1303, 1310, 1318, 1320, 1337, 1354, 1362, 1374, 1378, 1386, 1398, 1402, 1414, 1426, 1442, 1466, 1486, 1488, 1498, 1501, 1505, 1509, 1513, 1521, 1546, 1682, 2915, 2953, 2998, 3024, 3030, 3035, 3037, 3046, 3047, 3050, 3062, 3076, 3079, 3084, 3088, 3092, 3106, 3126, 3135, 3427, 3516, 3570, 3813
Zero-point energy: 9.543 eV
Entropy at 298.15 K (vibrations below 60 cm^-1 counted as 60): 542.6 J/(mol K)
Rotational constants (GHz): 0.454, 0.418, 0.251

CN(CO)[C@H]1C[C@@H](NN)CC[C@H]2SCC[C@@H]21, C11H23N3OS

Vibrational wavenumbers, cm⁻¹: 48, 62, 70, 84, 135, 147, 153, 179, 192, 208, 218, 239, 265, 294, 312, 330, 334, 371, 403, 462, 480, 487, 514, 525, 559, 590, 594, 654, 708, 763, 808, 826, 850, 856, 899, 921, 950, 965, 987, 998, 1010, 1011, 1024, 1038, 1054, 1070, 1081, 1100, 1118, 1132, 1146, 1155, 1159, 1187, 1193, 1205, 1213, 1222, 1241, 1267, 1273, 1292, 1300, 1307, 1311, 1329, 1356, 1358, 1359, 1364, 1385, 1391, 1394, 1402, 1424, 1426, 1434, 1460, 1487, 1490, 1496, 1498, 1500, 1504, 1506, 1515, 1527, 1666, 2936, 2992, 3004, 3007, 3022, 3023, 3034, 3036, 3042, 3049, 3065, 3066, 3082, 3088, 3109, 3112, 3117, 3124, 3146, 3447, 3467, 3574, 3754
Zero-point energy: 9.554 eV
Entropy at 298.15 K (vibrations below 60 cm^-1 counted as 60): 538.0 J/(mol K)
Rotational constants (GHz): 0.615, 0.367, 0.253

CN(CO)[C@H]1CC[C@H]2CSCS[C@@]21F, C9H16FNOS2

Vibrational wavenumbers, cm⁻¹: 34, 82, 96, 160, 180, 184, 195, 221, 241, 250, 270, 289, 330, 340, 372, 389, 420, 456, 488, 520, 576, 608, 626, 683, 740, 761, 780, 797, 826, 873, 911, 949, 955, 981, 1013, 1028, 1044, 1046, 1070, 1105, 1119, 1142, 1154, 1163, 1169, 1216, 1222, 1232, 1237, 1259, 1279, 1308, 1324, 1338, 1354, 1379, 1388, 1396, 1416, 1436, 1442, 1464, 1471, 1489, 1498, 1504, 1512, 1537, 3025, 3035, 3042, 3046, 3055, 3061, 3074, 3074, 3096, 3098, 3111, 3116, 3130, 3138, 3142, 3734
Zero-point energy: 6.839 eV
Entropy at 298.15 K (vibrations below 60 cm^-1 counted as 60): 486.3 J/(mol K)
Rotational constants (GHz): 0.935, 0.452, 0.352

CN(CO)[C@H]1CC[C@@H]2CSCS[C@@]21F, C9H16FNOS2

Vibrational wavenumbers, cm⁻¹: 26, 46, 127, 143, 163, 175, 182, 198, 232, 242, 275, 287, 316, 338, 386, 399, 431, 466, 479, 508, 552, 579, 624, 685, 708, 755, 786, 835, 862, 875, 896, 941, 966, 980, 1010, 1019, 1035, 1060, 1064, 1098, 1134, 1143, 1151, 1156, 1172, 1213, 1223, 1231, 1234, 1269, 1281, 1321, 1333, 1347, 1349, 1368, 1378, 1395, 1415, 1442, 1461, 1468, 1469, 1497, 1499, 1506, 1510, 1529, 3006, 3022, 3036, 3037, 3054, 3066, 3067, 3081, 3094, 3102, 3108, 3112, 3124, 3132, 3144, 3754
Zero-point energy: 6.830 eV
Entropy at 298.15 K (vibrations below 60 cm^-1 counted as 60): 490.8 J/(mol K)
Rotational constants (GHz): 0.943, 0.444, 0.348

CN(CO)c1cc(C(=O)O)nc(C(F)F)c1NN, C9H12F2N4O3

Vibrational wavenumbers, cm⁻¹: 44, 55, 59, 64, 97, 109, 129, 137, 150, 165, 194, 241, 254, 278, 306, 310, 322, 338, 368, 399, 436, 496, 499, 558, 573, 593, 597, 636, 649, 664, 680, 737, 757, 802, 818, 861, 902, 918, 952, 985, 996, 1050, 1074, 1095, 1125, 1138, 1150, 1163, 1187, 1206, 1225, 1261, 1285, 1322, 1326, 1366, 1380, 1390, 1413, 1433, 1443, 1450, 1483, 1504, 1506, 1514, 1522, 1528, 1607, 1637, 1690, 1792, 2999, 3061, 3100, 3118, 3144, 3148, 3231, 3433, 3531, 3592, 3770, 3776
Zero-point energy: 6.280 eV
Entropy at 298.15 K (vibrations below 60 cm^-1 counted as 60): 561.1 J/(mol K)
Rotational constants (GHz): 0.480, 0.354, 0.223

CN(CO)c1cc(OC(F)(F)F)c2c(c1)[C@H](C=O)[C@@H](NN)C2, C13H16F3N3O3

Vibrational wavenumbers, cm⁻¹: 26, 37, 42, 50, 54, 84, 87, 98, 115, 123, 144, 172, 193, 206, 233, 238, 259, 266, 288, 298, 310, 312, 350, 389, 430, 444, 461, 493, 523, 533, 558, 571, 599, 614, 639, 655, 668, 704, 734, 748, 803, 833, 850, 860, 887, 894, 920, 946, 986, 1007, 1035, 1054, 1056, 1059, 1063, 1104, 1128, 1150, 1156, 1179, 1189, 1200, 1206, 1218, 1231, 1259, 1261, 1269, 1279, 1298, 1305, 1308, 1328, 1347, 1365, 1378, 1403, 1407, 1424, 1442, 1475, 1484, 1493, 1500, 1511, 1523, 1532, 1543, 1630, 1670, 1677, 1766, 2944, 2967, 2990, 2998, 3039, 3049, 3086, 3089, 3128, 3140, 3209, 3236, 3452, 3474, 3583, 3826
Zero-point energy: 8.050 eV
Entropy at 298.15 K (vibrations below 60 cm^-1 counted as 60): 639.0 J/(mol K)
Rotational constants (GHz): 0.263, 0.243, 0.133